Geometry of Cc1cc(N(c2ccc(F)cc2)[Si](C)(C)C)ccn1, C15H19FN2Si, calculated (gas phase, Å, at the energy minimum):

38
C15H19FN2Si
C 2.4411 3.8415 1.2313
C 1.9951 2.8288 0.2187
C 1.1417 1.7939 0.5769
C 0.7260 0.8552 -0.3785
N -0.1343 -0.1899 -0.0495
C -0.4537 -1.1083 -1.0984
C -1.5769 -0.9016 -1.8950
C -1.9032 -1.7995 -2.9052
C -1.0833 -2.8956 -3.1028
F -1.3910 -3.7669 -4.0765
C 0.0430 -3.1259 -2.3334
C 0.3542 -2.2193 -1.3264
Si -0.8420 -0.4683 1.5441
C 0.4893 -0.8249 2.8010
C -1.8901 0.9858 2.0590
C -1.9322 -1.9674 1.3892
C 1.2231 1.0313 -1.6754
C 2.0738 2.0965 -1.9287
N 2.4688 2.9930 -1.0245
H 3.5273 3.8372 1.3067
H 2.0173 3.6416 2.2135
H 2.1416 4.8390 0.9135
H 0.8096 1.7306 1.6018
H -2.1934 -0.0307 -1.7191
H -2.7716 -1.6594 -3.5311
H 0.6542 -3.9954 -2.5237
H 1.2303 -2.3679 -0.7100
H 1.1959 -0.0073 2.9331
H 1.0564 -1.7079 2.5018
H 0.0354 -1.0352 3.7715
H -1.3391 1.9231 2.1107
H -2.3245 0.7988 3.0431
H -2.7118 1.1233 1.3545
H -1.3740 -2.8518 1.0822
H -2.3840 -2.1749 2.3615
H -2.7377 -1.8141 0.6711
H 0.9574 0.3584 -2.4758
H 2.4611 2.2339 -2.9311

Rotational constants (GHz): 0.501, 0.238, 0.181